## Vibrations (computed, isolated molecules, harmonic)

### C1CNC[C@H]2CCOC[C@@H]2C1, C9H17NO

Harmonic vibrations (cm^-1): 30, 118, 202, 215, 274, 292, 339, 362, 379, 389, 454, 475, 523, 550, 615, 746, 768, 813, 858, 874, 921, 936, 940, 991, 1000, 1020, 1036, 1070, 1101, 1104, 1120, 1132, 1168, 1186, 1200, 1225, 1233, 1258, 1275, 1297, 1304, 1319, 1336, 1351, 1368, 1378, 1384, 1385, 1394, 1400, 1408, 1415, 1425, 1475, 1483, 1486, 1493, 1495, 1501, 1511, 1516, 2956, 2974, 2993, 3008, 3011, 3016, 3021, 3023, 3024, 3052, 3061, 3069, 3074, 3077, 3092, 3105, 3520
Zero-point energy: 162.1 kcal/mol
Entropy at 298.15 K (vibrations below 60 cm^-1 counted as 60): 401.9 J/(mol K)
Rotational constants (GHz): 2.031, 0.820, 0.627

### C[C@H]1CCC[C@H](NC(=O)c2cnccn2)[C@H](C(F)(F)F)NC1, C14H19F3N4O

Harmonic vibrations (cm^-1): 25, 34, 48, 67, 84, 102, 113, 145, 152, 163, 185, 222, 226, 243, 248, 265, 304, 309, 337, 372, 388, 396, 405, 435, 450, 474, 489, 520, 540, 553, 582, 597, 620, 636, 701, 723, 736, 763, 770, 790, 820, 851, 879, 880, 898, 924, 938, 953, 968, 978, 999, 1017, 1037, 1039, 1062, 1076, 1089, 1118, 1136, 1157, 1165, 1177, 1187, 1192, 1198, 1200, 1212, 1223, 1256, 1295, 1308, 1315, 1316, 1323, 1334, 1337, 1344, 1370, 1384, 1389, 1398, 1408, 1409, 1418, 1423, 1435, 1482, 1490, 1502, 1503, 1506, 1507, 1518, 1544, 1579, 1585, 1627, 1734, 3006, 3017, 3019, 3026, 3032, 3050, 3054, 3066, 3069, 3072, 3096, 3100, 3112, 3119, 3183, 3200, 3217, 3543, 3596
Zero-point energy: 210.4 kcal/mol
Entropy at 298.15 K (vibrations below 60 cm^-1 counted as 60): 602.0 J/(mol K)
Rotational constants (GHz): 0.505, 0.165, 0.148